## Computed bonds broken and formed (isolated molecules, 298.15 K, bond dissociation enthalpies in kcal/mol, ±0.6 kcal/mol)

CC(=O)Nc1ncccc1C(C)(C)C + CCl -> C + CC(=O)Nc1ncc(Cl)cc1C(C)(C)C
Broken: H-C in CC(=O)Nc1ncccc1C(C)(C)C 114.1, C-Cl in CCl 83.6
Formed: H-C in C 104.7, C-Cl in CC(=O)Nc1ncc(Cl)cc1C(C)(C)C 97.2
ΔH = 197.7 - 201.9 = -4.2 kcal/mol